# Conformers, calculated (gas phase, atoms numbered as in the SMILES, hydrogens last, machine-learned potential, ±0.004 eV)

## C1CNO[C@@H]2OCCC[C@@H]2C1

conformer: shape | energy above the lowest (eV)
- 1: O4 on C5 axial; C11 on C10 equatorial | 0.000
- 2: O4 on C5 axial; C11 on C10 equatorial | 0.007
- 3: differs in other angles | 0.105
- 4: differs in other angles | 0.125
- 5: differs in other angles | 0.224

## C1CNO[C@@H]2OCCC[C@H]2C1

- 1: O4 on C5 equatorial; C11 on C10 equatorial | 0.000
- 2: O4 on C5 equatorial; C11 on C10 equatorial | 0.104
- 3: O4 on C5 equatorial; C11 on C10 equatorial | 0.212
- 4: differs in other angles | 0.296

## C1CNS[C@@H]2C[C@@H](CN[C@@]34CCCNCO[C@@H]3NCNC4)C[C@@H]2C1

- 1: C6-C7-C8-N9 179°; C7-C8-N9-C10 -177°; C8-N9-C10-C11 45° | 0.000
- 2: C6-C7-C8-N9 -64°; C7-C8-N9-C10 -102°; C8-N9-C10-C11 166°; N9 on C10 equatorial; C11 on C10 axial; O16 on C17 equatorial | 0.007
- 3: C6-C7-C8-N9 -63°; C7-C8-N9-C10 168°; C8-N9-C10-C11 73°; N9 on C10 axial; C11 on C10 equatorial; O16 on C17 axial; hydrogen bond N9-H···N18 2.22 Å | 0.057
- 4: C6-C7-C8-N9 -176°; C7-C8-N9-C10 177°; C8-N9-C10-C11 62°; N9 on C10 equatorial; C11 on C10 axial; O16 on C17 equatorial | 0.071
- 5: C6-C7-C8-N9 173°; C7-C8-N9-C10 76°; C8-N9-C10-C11 37° | 0.165

## C1CNS[C@@H]2C[C@@H](CN[C@@]34CCCNCO[C@@H]3NCNC4)C[C@H]2C1

- 1: C6-C7-C8-N9 -59°; C7-C8-N9-C10 -174°; C8-N9-C10-C11 69°; N9 on C10 axial; C11 on C10 equatorial; O16 on C17 axial | 0.000
- 2: C6-C7-C8-N9 176°; C7-C8-N9-C10 169°; C8-N9-C10-C11 170°; N9 on C10 equatorial; C11 on C10 axial; O16 on C17 equatorial | 0.213
- 3: C6-C7-C8-N9 175°; C7-C8-N9-C10 96°; C8-N9-C10-C11 134°; N9 on C10 axial; C11 on C10 equatorial; O16 on C17 axial | 0.260
- 4: C6-C7-C8-N9 -165°; C7-C8-N9-C10 -96°; C8-N9-C10-C11 87°; N9 on C10 axial; C11 on C10 equatorial; O16 on C17 axial | 0.317